Heats of reaction, calculated (isolated molecules, 298.15 K, from a machine-learned potential, ±3 kJ/mol):

reaction: type; ΔH (kJ/mol)
- C1CC2NCCC3NCNCC23C1 + ClCl (chlorine) = ClC1CCC23CNCNC2CCNC13 + Cl (hydrogen chloride): chlorination of a saturated carbon; -99
- C1CC2NCCC3NCNCC23C1 + ClCl (chlorine) = ClC1NCC23CCCC2NCCC3N1 + Cl (hydrogen chloride): chlorination of a saturated carbon; -167